**Geometry (computed, isolated molecules, Å, at the energy minimum)**

21
C5H13NO2
H 0.04 2.12 1.20
H -0.50 -2.00 0.90
H -0.63 -1.14 2.43
C 0.50 0.12 -0.49
C -0.13 1.24 -1.32
H -1.77 0.79 -0.47
N -0.21 0.07 0.80
H 1.28 1.08 1.93
H 0.11 2.23 -0.91
C -0.07 -1.20 1.49
H -0.36 1.12 2.59
H 1.57 0.36 -0.33
C 0.21 1.15 1.67
H 0.97 -1.44 1.73
H -1.37 -0.92 -1.78
H 0.25 1.21 -2.34
O -0.83 -1.68 -1.53
O -1.54 1.06 -1.37
H 1.01 -1.02 -2.20
C 0.47 -1.19 -1.27
H 0.99 -1.97 -0.73
SMILES: CN(C)C(CO)CO

10
C2H5ClS2
S 0.92 0.45 -1.76
S -0.09 -1.13 0.67
H 0.74 1.08 0.98
H 0.28 0.28 2.51
H -1.29 0.02 -1.06
C -0.38 -0.58 -1.02
H 1.89 -0.46 -1.66
C 0.00 0.46 1.47
H -0.53 -1.48 -1.61
Cl -1.54 1.37 1.47
SMILES: SCSCCl

30
C11H12F2N4S
H 2.84 1.80 1.11
H -1.43 2.88 -1.91
N -3.33 -3.04 1.09
H 2.16 -0.63 1.59
H 0.78 -2.37 -0.40
C 0.28 -0.48 0.55
C 1.81 1.45 1.17
H -0.30 -0.18 1.44
C 1.72 -0.03 0.79
C -1.20 -2.51 0.36
C 0.92 2.22 0.25
C -2.13 -2.59 1.43
F 1.32 -0.21 -2.24
N -0.04 3.96 -0.81
F -0.66 0.38 -2.97
S -3.27 -3.34 -0.51
N 0.90 3.56 0.07
H 1.50 4.25 0.49
H 0.66 -2.43 1.35
C -0.39 0.25 -0.64
H 2.31 -0.21 -0.11
H -0.30 -1.37 -2.12
N -1.72 -2.91 -0.79
H -1.93 -2.32 2.46
H 1.48 1.58 2.20
C -0.63 2.84 -1.19
C 0.20 -2.01 0.46
C -0.07 1.71 -0.55
H -1.47 0.10 -0.57
C -0.02 -0.32 -2.00
SMILES: FC(F)[C@@H]1c2cn[nH]c2CC[C@@H]1Cc1cnsn1

30
C11H12F2N4S
H -1.27 0.64 -2.28
N 0.43 3.11 2.46
C 0.65 1.80 2.44
H 1.51 -3.33 -0.12
C 0.11 1.19 1.28
C -0.46 2.24 0.58
C 1.68 -2.77 -1.03
N 1.20 -1.37 -2.77
C -0.69 0.83 -1.38
H -1.33 -1.65 -2.07
H -2.22 2.15 -0.61
C -0.68 -1.68 -1.20
C -0.85 -0.36 -0.42
H -0.87 2.98 -1.37
H -1.34 -0.89 2.32
H 0.36 0.91 -1.68
H 1.18 1.34 3.26
S 2.73 -1.88 -2.95
F 0.54 -1.03 2.97
H -0.51 4.29 1.10
C 0.72 -1.94 -1.67
N 2.85 -2.83 -1.64
N -0.24 3.35 1.31
H -1.88 -0.35 -0.05
C -0.34 -1.13 1.94
C 0.09 -0.23 0.80
C -1.13 2.14 -0.74
F -0.34 -2.44 1.57
H -0.99 -2.52 -0.59
H 1.10 -0.55 0.53
SMILES: FC(F)[C@@H]1c2cn[nH]c2CC[C@H]1Cc1cnsn1

21
C8H10N2O
H 1.05 -1.10 -3.89
C -0.42 0.43 1.37
C 0.91 -0.70 3.01
C 0.94 -0.90 -1.76
H -1.96 1.81 1.91
C -0.11 0.20 2.70
H -1.51 1.33 -1.08
H 0.59 0.52 -3.34
O 0.13 -0.15 -0.85
H 0.83 -1.96 -1.55
H 1.99 -0.64 -1.60
C 0.37 -0.31 0.46
H 1.18 -0.91 4.04
C -1.49 1.37 1.04
N 1.61 -1.36 2.10
H -2.73 2.45 -0.25
C -1.93 1.73 -0.17
N 1.33 -1.15 0.81
H -0.58 -0.81 -3.28
H -0.66 0.71 3.48
C 0.47 -0.55 -3.15
SMILES: C=Cc1ccnnc1OCC